## Computed bond dissociation enthalpies (gas phase, 298.15 K, some bonds left out, ±2 kJ/mol)

### NC(=O)c1cc(O)ncn1

| bond | radicals formed | bond dissociation enthalpy (kJ/mol) |
| --- | --- | --- |
| C-C | N[C]=O + Oc1c[c]ncn1 | 416.9 |
| O-H | NC(=O)c1cc([O])ncn1 + [H] | 440.0 |
| C-H | NC(=O)c1cc(O)n[c]n1 + [H] | 458.3 |
| C-O | NC(=O)c1c[c]ncn1 + [OH] | 488.7 |
| C-H | NC(=O)c1[c]c(O)ncn1 + [H] | 495.3 |

### FCCC(F)(F)F

| bond | radicals formed | bond dissociation enthalpy (kJ/mol) |
| --- | --- | --- |
| C-C | [CH2]F + [CH2]C(F)(F)F | 390.9 |
| C-H | F[CH]CC(F)(F)F + [H] | 417.8 |
| C-C | [CH2]CF + F[C](F)F | 419.7 |
| C-H | FC[CH]C(F)(F)F + [H] | 433.4 |
| C-F | [F] + [CH2]CC(F)(F)F | 467.2 |
| C-F | FCC[C](F)F + [F] | 531.9 |

### SC1CC(Br)CO1

| bond | radicals formed | bond dissociation enthalpy (kJ/mol) |
| --- | --- | --- |
| C-Br | SC1C[CH]CO1 + [Br] | 284.9 |
| C-S | [SH] + BrC1C[CH]OC1 | 298.9 |
| S-H | [S]C1CC(Br)CO1 + [H] | 368.5 |
| C-H | SC1CC(Br)[CH]O1 + [H] | 374.3 |
| C-H | S[C]1CC(Br)CO1 + [H] | 387.2 |
| C-H | SC1[CH]C(Br)CO1 + [H] | 398.7 |
| C-H | SC1C[C](Br)CO1 + [H] | 406.9 |

### CC(C)(C)C=CCC1CC1

| bond | radicals formed | bond dissociation enthalpy (kJ/mol) |
| --- | --- | --- |
| C-C | [CH3] + C[C](C)C=CCC1CC1 | 306.8 |
| C-H | CC(C)(C)C=C[CH]C1CC1 + [H] | 352.1 |
| C-C | [CH2]C=CC(C)(C)C + [CH]1CC1 | 352.5 |
| C-C | [CH]=CC(C)(C)C + [CH2]C1CC1 | 408.1 |
| C-C | C[C](C)C + [CH]=CCC1CC1 | 409.9 |
| C-H | [CH2]C(C)(C)C=CCC1CC1 + [H] | 428.0 |
| C-H | CC(C)(C)C=CC[C]1CC1 + [H] | 445.4 |
| C-H | CC(C)(C)C=[C]CC1CC1 + [H] | 451.0 |
| C-H | CC(C)(C)[C]=CCC1CC1 + [H] | 452.8 |
| C-H | CC(C)(C)C=CCC1[CH]C1 + [H] | 455.2 |

### N#Cc1ccc(C#N)nn1

| bond | radicals formed | bond dissociation enthalpy (kJ/mol) |
| --- | --- | --- |
| C-H | N#Cc1[c]cc(C#N)nn1 + [H] | 475.8 |
| C-C | [C]#N + N#Cc1cc[c]nn1 | 521.4 |

### CC#CC1C(=O)OCC1C(N)=O

| bond | radicals formed | bond dissociation enthalpy (kJ/mol) |
| --- | --- | --- |
| C-H | CC#C[C]1C(=O)OCC1C(N)=O + [H] | 349.0 |
| C-C | CC#CC1[CH]COC1=O + N[C]=O | 369.6 |
| C-H | [CH2]C#CC1C(=O)OCC1C(N)=O + [H] | 384.0 |
| C-H | CC#CC1[C](C(N)=O)COC1=O + [H] | 392.8 |
| C-H | CC#CC1C(=O)O[CH]C1C(N)=O + [H] | 414.4 |
| C-N | CC#CC1C(=O)OCC1[C]=O + [NH2] | 429.3 |
| N-H | CC#CC1C(=O)OCC1C([NH])=O + [H] | 478.0 |
| C-C | [C]#CC + NC(=O)C1[CH]C(=O)OC1 | 499.8 |
| C-C | [CH3] + [C]#CC1C(=O)OCC1C(N)=O | 531.5 |